Reaction energies, calculated (isolated molecules, 298.15 K, ±0.9 kcal/mol)

reaction: ΔH (kcal/mol), Gibbs energy of reaction (kcal/mol), log10 K
- O=C(CCCl)ON=COc1ccccc1 + ClCl → O=C(CCCl)ON=COc1cccc(Cl)c1 + Cl: -28.1, -27.8, 20.4
- O=C(CCCl)ON=COc1ccccc1 + ClCl → O=C(CCCl)ON=COc1ccccc1Cl + Cl: -27.5, -27.1, 19.8
- O=C(CCCl)ON=Cc1ccc([N+](=O)[O-])cc1 + ClCl → O=C(CCCl)ON=Cc1ccc([N+](=O)[O-])c(Cl)c1 + Cl: -21.8, -21.2, 15.5
- O=C(CCCl)ON=Cc1ccc([N+](=O)[O-])cc1 + O → O=C(CCO)ON=Cc1ccc([N+](=O)[O-])cc1 + Cl: 3.4, 4.4, -3.2